Vibrations (calculated, isolated molecules, harmonic)

**C=CC[C@@H](C=C)S/C=C/C1CCC1, C12H18S**

Harmonic vibrations (cm^-1): 24, 28, 50, 68, 92, 109, 117, 162, 178, 199, 237, 261, 282, 356, 383, 405, 444, 517, 544, 600, 639, 659, 726, 769, 787, 820, 849, 912, 925, 936, 937, 938, 948, 960, 974, 979, 988, 1012, 1024, 1026, 1046, 1110, 1116, 1148, 1162, 1199, 1225, 1244, 1248, 1260, 1267, 1274, 1275, 1284, 1292, 1319, 1320, 1330, 1372, 1376, 1452, 1459, 1483, 1487, 1491, 1517, 1662, 1683, 1693, 3023, 3032, 3046, 3058, 3061, 3069, 3075, 3118, 3122, 3136, 3138, 3140, 3152, 3156, 3164, 3167, 3234, 3242
Zero-point energy: 168.4 kcal/mol
Entropy at 298.15 K (vibrations below 60 cm^-1 counted as 60): 516.1 J/(mol K)
Rotational constants (GHz): 0.917, 0.364, 0.333

**C=CC[C@@H](C=C)S/C=C\C1CCC1, C12H18S**

Harmonic vibrations (cm^-1): 19, 30, 44, 67, 76, 88, 104, 133, 172, 216, 247, 279, 303, 334, 377, 395, 488, 496, 548, 635, 637, 662, 731, 750, 795, 818, 829, 859, 914, 938, 938, 940, 950, 952, 961, 966, 988, 1019, 1021, 1041, 1066, 1108, 1111, 1137, 1178, 1203, 1215, 1227, 1256, 1262, 1263, 1264, 1274, 1287, 1310, 1322, 1328, 1336, 1350, 1398, 1457, 1463, 1482, 1490, 1491, 1516, 1652, 1684, 1693, 3024, 3051, 3055, 3062, 3065, 3069, 3086, 3114, 3118, 3132, 3135, 3140, 3141, 3150, 3159, 3168, 3235, 3237
Zero-point energy: 168.3 kcal/mol
Entropy at 298.15 K (vibrations below 60 cm^-1 counted as 60): 521.4 J/(mol K)
Rotational constants (GHz): 1.455, 0.267, 0.244

**CC(=O)O[C@@H]1CC[C@H](O)C1, C7H12O3**

Harmonic vibrations (cm^-1): 35, 99, 114, 141, 182, 233, 334, 383, 396, 419, 487, 560, 580, 621, 702, 724, 794, 847, 854, 906, 937, 977, 1006, 1008, 1050, 1074, 1077, 1093, 1131, 1196, 1198, 1246, 1282, 1294, 1322, 1331, 1351, 1358, 1370, 1406, 1432, 1466, 1479, 1481, 1488, 1491, 1509, 1776, 3035, 3067, 3067, 3080, 3091, 3100, 3123, 3130, 3135, 3143, 3183, 3735
Zero-point energy: 118.8 kcal/mol
Entropy at 298.15 K (vibrations below 60 cm^-1 counted as 60): 405.8 J/(mol K)
Rotational constants (GHz): 2.522, 0.975, 0.854

**O=C(OCc1cccs1)OCC1CCC1, C11H14O3S**

Harmonic vibrations (cm^-1): 18, 27, 42, 60, 80, 98, 133, 165, 186, 217, 268, 283, 354, 395, 424, 496, 571, 573, 624, 645, 710, 718, 722, 764, 775, 801, 809, 860, 875, 903, 918, 925, 940, 944, 975, 984, 998, 1013, 1066, 1088, 1099, 1133, 1146, 1194, 1208, 1210, 1241, 1260, 1261, 1263, 1275, 1284, 1306, 1310, 1324, 1371, 1400, 1410, 1443, 1472, 1484, 1491, 1492, 1513, 1521, 1578, 1792, 3050, 3054, 3058, 3070, 3071, 3094, 3104, 3118, 3126, 3138, 3154, 3218, 3231, 3254
Zero-point energy: 148.2 kcal/mol
Entropy at 298.15 K (vibrations below 60 cm^-1 counted as 60): 513.3 J/(mol K)
Rotational constants (GHz): 1.166, 0.210, 0.201

**C/N=C/c1ccc(C#N)cc1, C9H8N2**

Harmonic vibrations (cm^-1): 58, 110, 110, 169, 183, 202, 311, 323, 408, 416, 472, 536, 558, 558, 653, 736, 757, 848, 864, 875, 961, 984, 1005, 1034, 1039, 1124, 1140, 1158, 1192, 1217, 1248, 1316, 1334, 1395, 1439, 1444, 1488, 1507, 1545, 1609, 1658, 1706, 2280, 3000, 3009, 3096, 3117, 3183, 3204, 3212, 3219
Zero-point energy: 92.9 kcal/mol
Entropy at 298.15 K (vibrations below 60 cm^-1 counted as 60): 409.6 J/(mol K)
Rotational constants (GHz): 4.866, 0.485, 0.443

**C[C@@H](N=[N+]=[N-])C(N)=O, C3H6N4O**

Harmonic vibrations (cm^-1): 44, 47, 146, 237, 258, 300, 325, 393, 468, 530, 568, 624, 659, 742, 839, 901, 1050, 1106, 1119, 1122, 1302, 1322, 1327, 1402, 1414, 1501, 1506, 1615, 1770, 2186, 3048, 3050, 3128, 3153, 3606, 3747
Zero-point energy: 66.6 kcal/mol
Entropy at 298.15 K (vibrations below 60 cm^-1 counted as 60): 380.3 J/(mol K)
Rotational constants (GHz): 4.567, 1.280, 1.066